Reaction energies, calculated (gas phase, 298.15 K, ±2 kJ/mol)

reaction: type | heat of reaction (kJ/mol) | ΔG (kJ/mol)
- C=C(NC(=O)CCl)C1CC1 + Cl (hydrogen chloride) → C=C(NC(C)=O)C1CC1 + ClCl (chlorine): reverse of the chlorination of a saturated carbon | 114 | 109
- C=CNC(C)=O + CC1CC1 (methylcyclopropane) → C=C(NC(C)=O)C1CC1 + C (methane): reverse of the exchange of groups with methane | -20 | -11
- C=C(NC(C)=O)C1(Cl)CC1 + Cl (hydrogen chloride) → C=C(NC(C)=O)C1CC1 + ClCl (chlorine): reverse of the chlorination of a saturated carbon | 122 | 118
- C=C(CCC)NC(C)=O → C=C(NC(C)=O)C1CC1 + [H][H] (hydrogen): reverse of the opening of the three-membered ring with hydrogen | 150 | 117
- CC1CCC1 (methylcyclobutane) + CN=C=O → O=C=NCC1CCC1 + C (methane): reverse of the exchange of groups with methane | -21 | -11
- CCC(C)CN=C=O → O=C=NCC1CCC1 + [H][H] (hydrogen): reverse of the opening of the four-membered ring with hydrogen | 147 | 117
- CCCCCN=C=O → O=C=NCC1CCC1 + [H][H] (hydrogen): reverse of the opening of the four-membered ring with hydrogen | 141 | 113
- O=C=NCC1CC(Cl)C1 + Cl (hydrogen chloride) → O=C=NCC1CCC1 + ClCl (chlorine): reverse of the chlorination of a saturated carbon | 133 | 130